Conformers (computed, gas phase, atoms numbered as in the SMILES, hydrogens last, from a machine-learned potential, ±0.1 kcal/mol)

**acetamidocyclohexane, CC(=O)NC1CCCCC1**

conformer: shape | ΔE (kcal/mol)
1: C1-C2-N4-C5 -176°; C2-N4-C5-C6 79°; N4 on C5 equatorial | 0.00
2: C1-C2-N4-C5 178°; C2-N4-C5-C6 64°; N4 on C5 equatorial | 1.75
3: C1-C2-N4-C5 -14°; C2-N4-C5-C6 -84°; N4 on C5 equatorial | 2.44
4: C1-C2-N4-C5 -11°; C2-N4-C5-C6 -68°; N4 on C5 equatorial | 6.12
5: C1-C2-N4-C5 178°; C2-N4-C5-C6 -75° | 6.13

**CS[C@H]1C[C@H](OC(=O)[C@H]2CCCc3ccccc32)c2snnc2O1**

1: C1-S2-C3-C4 174°; C4-C5-O6-C7 170°; C5-O6-C7-O8 -5°; O6-C7-C9-C10 -104° | 0.00
2: C1-S2-C3-C4 177°; C4-C5-O6-C7 169°; C5-O6-C7-O8 -4°; O6-C7-C9-C10 138° | 0.19
3: C1-S2-C3-C4 180°; C4-C5-O6-C7 84°; C5-O6-C7-O8 -7°; O6-C7-C9-C10 166° | 0.58
4: C1-S2-C3-C4 175°; C4-C5-O6-C7 174°; C5-O6-C7-O8 -12°; O6-C7-C9-C10 163° | 0.84
5: C1-S2-C3-C4 179°; C4-C5-O6-C7 82°; C5-O6-C7-O8 -5°; O6-C7-C9-C10 140° | 1.70

**CS[C@H]1C[C@H](OC(=O)[C@@H]2CCCc3ccccc32)c2snnc2O1**

1: C1-S2-C3-C4 175°; C4-C5-O6-C7 169°; C5-O6-C7-O8 -4°; O6-C7-C9-C10 -79° | 0.00
2: C1-S2-C3-C4 178°; C4-C5-O6-C7 88°; C5-O6-C7-O8 -7°; O6-C7-C9-C10 66° | 0.46
3: C1-S2-C3-C4 175°; C4-C5-O6-C7 168°; C5-O6-C7-O8 -3°; O6-C7-C9-C10 -84° | 0.63
4: C1-S2-C3-C4 -57°; C4-C5-O6-C7 84°; C5-O6-C7-O8 -4°; O6-C7-C9-C10 81° | 2.45

**CS[C@H]1C[C@@H](OC(=O)[C@H]2CCCc3ccccc32)c2snnc2O1**

1: C1-S2-C3-C4 176°; C4-C5-O6-C7 -78°; C5-O6-C7-O8 -5°; O6-C7-C9-C10 159° | 0.00
2: C1-S2-C3-C4 176°; C4-C5-O6-C7 -86°; C5-O6-C7-O8 7°; O6-C7-C9-C10 -62° | 0.15
3: C1-S2-C3-C4 177°; C4-C5-O6-C7 -82°; C5-O6-C7-O8 3°; O6-C7-C9-C10 -85° | 0.28
4: C1-S2-C3-C4 176°; C4-C5-O6-C7 -82°; C5-O6-C7-O8 3°; O6-C7-C9-C10 -102° | 0.35
5: C1-S2-C3-C4 176°; C4-C5-O6-C7 -78°; C5-O6-C7-O8 -2°; O6-C7-C9-C10 140° | 0.79